Interaction energies, computed (isolated molecules, molecules kept rigid in the shapes that they have in contact, zero with the same shapes far apart, machine-learned potential, ±0.4 kJ/mol):

trimethylamine, CN(C)C and dimethyl ether, COC, N···C

distance (Å)  interaction energy (kJ/mol)
3.07          -5.7
3.27          -13.7
3.47          -15.6
3.67          -14.6
3.87          -12.6
4.17          -9.5
4.47          -6.8
4.97          -3.9
5.47          -2.3
6.47          -0.8
7.47          -0.4
9.47          -0.1

C#C/N=C/C=C and acetone, CC(C)=O, C···C

distance (Å)  interaction energy (kJ/mol)
2.90          -11.0
3.10          -19.7
3.30          -21.7
3.50          -20.6
3.70          -18.3
4.00          -14.5
4.30          -11.3
4.80          -7.3
5.30          -4.9
6.30          -2.5
7.30          -1.5
9.30          -0.6

methane, C and chlorobenzene, Clc1ccccc1, C···C

distance (Å)  interaction energy (kJ/mol)
3.27          -2.7
3.47          -5.9
3.67          -6.7
3.87          -6.3
4.07          -5.4
4.37          -4.1
4.67          -2.9
5.17          -1.7
5.67          -0.9
6.67          -0.4
7.67          -0.2
9.67          0.0

N[C@@](O)(S)CF and methane, C, H···C

distance (Å)  interaction energy (kJ/mol)
2.08          -1.8
2.28          -6.4
2.48          -7.4
2.68          -6.8
2.88          -5.8
3.18          -4.2
3.48          -2.9
3.98          -1.6
4.48          -0.9
5.48          -0.3
6.48          -0.2
8.48          0.0

CC(=C=O)CCl and N-methylacetamide, CNC(C)=O, Cl···C

distance (Å)  interaction energy (kJ/mol)
2.99          -11.2
3.19          -21.1
3.39          -23.4
3.59          -22.2
3.79          -19.7
4.09          -15.6
4.39          -12.0
4.89          -7.9
5.39          -5.3
6.39          -2.6
7.39          -1.5
9.39          -0.6

NCCCl and ethane, CC, Cl···H

distance (Å)  interaction energy (kJ/mol)
2.70          -3.7
2.90          -8.0
3.10          -8.9
3.30          -8.4
3.50          -7.2
3.80          -5.4
4.10          -3.9
4.60          -2.2
5.10          -1.2
6.10          -0.4
7.10          -0.2
9.10          -0.1